# Acidities (computed, isolated molecules, 298.15 K, machine-learned potential, ±2 kJ/mol)

## C=CC=CC(=O)B(O)O

ion formed	atom	deprotonation enthalpy (kJ/mol)
C=CC=CC(=O)B([O-])O	O	1454

## NCNC(=O)OCBr

ion formed	atom	deprotonation enthalpy (kJ/mol)
NC[N-]C(=O)OCBr	N	1450

## CS(=O)(=O)CC(O)C#N

ion formed	atom	deprotonation enthalpy (kJ/mol)
CS(=O)(=O)CC([O-])C#N	O	1420
CS(=O)(=O)[CH-]C(O)C#N	C	1451
[CH2-]S(=O)(=O)CC(O)C#N	C	1459
CS(=O)(=O)C[C-](O)C#N	C	1482

## NC(=O)c1cccc(CCl)c1

ion formed	atom	deprotonation enthalpy (kJ/mol)
[NH-]C(=O)c1cccc(CCl)c1	N	1466

## C1CCC23CCCC2NCOCCC3C1

ion formed	atom	deprotonation enthalpy (kJ/mol)
C1CCC23CCCC2[N-]COCCC3C1	N	1572

## CC(C)(N)Cc1ccccc1

ion formed	atom	deprotonation enthalpy (kJ/mol)
CC(C)([NH-])Cc1ccccc1	N	1628